Tautomeric equilibria (calculated, gas phase, 298.15 K, ±0.4 kcal/mol)

tautomer A: tautomer B | ΔH (A to B) (kcal/mol) | ΔG (A to B) (kcal/mol) | B at equilibrium (%)
- O=CCC(=O)CCF: O=CCC(O)=CCF | 8.5 | 8.8 | <1
- O=CC=C(O)CCF: O=CCC(O)=CCF | 12.9 | 11.9 | <1
- OC=CC(O)=CCF: O=CCC(O)=CCF | -1.6 | -2.3 | 98
- O=C(C=CO)CCF: O=CCC(O)=CCF | 13.4 | 12.8 | <1
- CCC=CC=[N+]([O-])O: CCC=CC[N+](=O)[O-] | -6.3 | -6.6 | >99
- OC1CC(=S)C(O)O1: O=C1OC(O)CC1S | -23.2 | -23.6 | >99
- OC1C=C(S)C(O)O1: O=C1OC(O)CC1S | -22.5 | -22.1 | >99
- OC1=C(S)CC(O)O1: O=C1OC(O)CC1S | -19.4 | -19.5 | >99
- N=C(O)c1ncccn1: NC(=O)c1ncccn1 | -10.6 | -11.3 | >99
- CC(C)(C)C=CN: CC(C)(C)CC=N | -2.1 | -2.4 | 98
- OCC1CN=C(O)C1: O=C1CC(CO)CN1 | -11.5 | -11.7 | >99
- OCC1C=C(O)NC1: O=C1CC(CO)CN1 | -25.5 | -25.9 | >99
- CCC(O)C=C(O)CF: CCC(O)CC(=O)CF | -9.6 | -9.8 | >99
- CCC(O)CC(O)=CF: CCC(O)CC(=O)CF | -11.8 | -12.5 | >99
- C=C(O)NCCCS: CC(=O)NCCCS | -24.9 | -25.9 | >99
- CC(O)=NCCCS: CC(=O)NCCCS | -12.4 | -13.0 | >99